Bonds broken and formed, calculated (isolated molecules, 298.15 K, bond dissociation enthalpies in kJ/mol, machine-learned potential, ±2 kJ/mol)

C#CC=Cc1nncs1 + ammonia (N) → Nc1nncs1 + vinylacetylene (C#CC=C); broken C-C in C#CC=Cc1nncs1 513.4, N-H in ammonia (N) 448.6; formed C-N in Nc1nncs1 450.6, C-H in vinylacetylene (C#CC=C) 472.7; ΔH 962.0 - 923.3 = 38.7 kJ/mol

COCCN(C)C=O + hydrogen ([H][H]) → N,N-dimethylformamide (CN(C)C=O) + dimethyl ether (COC); broken C-C in COCCN(C)C=O 336.9, H-H in hydrogen ([H][H]) 435.4; formed C-H in N,N-dimethylformamide (CN(C)C=O) 390.8, C-H in dimethyl ether (COC) 402.0; ΔH 772.3 - 792.8 = -20.5 kJ/mol